Bonds broken and formed, calculated (isolated molecules, 298.15 K, bond dissociation enthalpies in kcal/mol, ±0.5 kcal/mol)

NCOC(=O)NCC(F)(F)F + chloromethane (CCl) → methane (C) + NC(Cl)OC(=O)NCC(F)(F)F
Broken: H-C in NCOC(=O)NCC(F)(F)F 97.5, C-Cl in chloromethane (CCl) 83.6
Formed: H-C in methane (C) 104.7, C-Cl in NC(Cl)OC(=O)NCC(F)(F)F 82.6
ΔH = 181.1 - 187.3 = -6.2 kcal/mol

NCOC(=O)NCC=O + methane (C) → CCNC(=O)OCN + formaldehyde (C=O)
Broken: C-C in NCOC(=O)NCC=O 76.1, C-H in methane (C) 104.7
Formed: C-C in CCNC(=O)OCN 82.1, C-H in formaldehyde (C=O) 88.1
ΔH = 180.8 - 170.2 = 10.6 kcal/mol